## Reaction enthalpies from bond strengths, computed (isolated molecules, 298.15 K, bond dissociation enthalpies in kJ/mol, from a machine-learned potential, ±2 kJ/mol)

O=CCC(O)c1ccc(F)cc1 + ClCl -> Cl + O=CCC(O)c1ccc(F)cc1Cl; broken H-C in O=CCC(O)c1ccc(F)cc1 470.4, Cl-Cl in ClCl 242.0; formed H-Cl in Cl 431.1, C-Cl in O=CCC(O)c1ccc(F)cc1Cl 404.4; ΔH 712.4 - 835.5 = -123.1 kJ/mol